## Calculated conformers (gas phase, atoms numbered as in the SMILES, hydrogens last, ±0.1 kcal/mol)

### CC(C)[C@H]1C[C@@H](C2CC2)C(=O)O1

{"conformer": "1", "shape": "C1-C2-C4-C5 -176°; C5-C6-C7-C8 -86°", "relative_energy_kcal_per_mol": 0.00}
{"conformer": "2", "shape": "C1-C2-C4-C5 61°; C5-C6-C7-C8 86°", "relative_energy_kcal_per_mol": 0.17}
{"conformer": "3", "shape": "C1-C2-C4-C5 -177°; C5-C6-C7-C8 38°", "relative_energy_kcal_per_mol": 0.43}
{"conformer": "4", "shape": "C1-C2-C4-C5 -61°; C5-C6-C7-C8 86°", "relative_energy_kcal_per_mol": 1.04}
{"conformer": "5", "shape": "C1-C2-C4-C5 -61°; C5-C6-C7-C8 -33°", "relative_energy_kcal_per_mol": 1.05}

### CC(C)[C@H]1C[C@@H](C=O)C(=O)O1

{"conformer": "1", "shape": "C1-C2-C4-C5 60°; C5-C6-C7-O8 -10°", "relative_energy_kcal_per_mol": 0.00}
{"conformer": "2", "shape": "C1-C2-C4-C5 -61°; C5-C6-C7-O8 -9°", "relative_energy_kcal_per_mol": 0.66}
{"conformer": "3", "shape": "C1-C2-C4-C5 -62°; C5-C6-C7-O8 -8°", "relative_energy_kcal_per_mol": 0.83}

### CC(C)[C@H]1C[C@H](C=O)OC1=O

{"conformer": "1", "shape": "C1-C2-C4-C5 172°; C5-C6-C7-O8 36°", "relative_energy_kcal_per_mol": 0.00}
{"conformer": "2", "shape": "C1-C2-C4-C5 71°; C5-C6-C7-O8 91°", "relative_energy_kcal_per_mol": 0.11}
{"conformer": "3", "shape": "C1-C2-C4-C5 165°; C5-C6-C7-O8 37°", "relative_energy_kcal_per_mol": 0.26}
{"conformer": "4", "shape": "C1-C2-C4-C5 175°; C5-C6-C7-O8 92°", "relative_energy_kcal_per_mol": 0.55}
{"conformer": "5", "shape": "C1-C2-C4-C5 50°; C5-C6-C7-O8 -96°", "relative_energy_kcal_per_mol": 1.16}

### CC(C)[C@H]1C[C@@H](C=O)OC1=O

{"conformer": "1", "shape": "C1-C2-C4-C5 -58°; C5-C6-C7-O8 -89°", "relative_energy_kcal_per_mol": 0.00}
{"conformer": "2", "shape": "C1-C2-C4-C5 173°; C5-C6-C7-O8 -90°", "relative_energy_kcal_per_mol": 0.46}
{"conformer": "3", "shape": "C1-C2-C4-C5 -57°; C5-C6-C7-O8 -42°", "relative_energy_kcal_per_mol": 0.49}
{"conformer": "4", "shape": "C1-C2-C4-C5 57°; C5-C6-C7-O8 -44°", "relative_energy_kcal_per_mol": 1.08}

### CC(C)[C@H]1C[C@@H](CN)OC1=O

{"conformer": "1", "shape": "C1-C2-C4-C5 -59°; C5-C6-C7-N8 58°; C6-C7-N8-H25 -174°", "relative_energy_kcal_per_mol": 0.00}
{"conformer": "2", "shape": "C1-C2-C4-C5 -58°; C5-C6-C7-N8 -178°; C6-C7-N8-H25 -63°", "relative_energy_kcal_per_mol": 0.39}
{"conformer": "3", "shape": "C1-C2-C4-C5 172°; C5-C6-C7-N8 57°; C6-C7-N8-H25 69°", "relative_energy_kcal_per_mol": 0.56}
{"conformer": "4", "shape": "C1-C2-C4-C5 -59°; C5-C6-C7-N8 178°; C6-C7-N8-H25 63°", "relative_energy_kcal_per_mol": 0.65}
{"conformer": "5", "shape": "C1-C2-C4-C5 66°; C5-C6-C7-N8 60°; C6-C7-N8-H25 -66°", "relative_energy_kcal_per_mol": 0.88}

### CC(C)[C@H]1C[C@H](CO)OC1=O

{"conformer": "1", "shape": "C1-C2-C4-C5 71°; C5-C6-C7-O8 -57°; C6-C7-O8-H25 -64°", "relative_energy_kcal_per_mol": 0.00}
{"conformer": "2", "shape": "C1-C2-C4-C5 -60°; C5-C6-C7-O8 -57°; C6-C7-O8-H25 -64°", "relative_energy_kcal_per_mol": 0.42}
{"conformer": "3", "shape": "C1-C2-C4-C5 -168°; C5-C6-C7-O8 -57°; C6-C7-O8-H25 -63°", "relative_energy_kcal_per_mol": 0.73}
{"conformer": "4", "shape": "C1-C2-C4-C5 174°; C5-C6-C7-O8 -55°; C6-C7-O8-H25 -77°", "relative_energy_kcal_per_mol": 0.79}
{"conformer": "5", "shape": "C1-C2-C4-C5 165°; C5-C6-C7-O8 -173°; C6-C7-O8-H25 52°", "relative_energy_kcal_per_mol": 1.08}